Proton affinities of CC(=O)CCSSCOC(F)(F)F, computed (isolated molecules, 298.15 K, ±0.02 eV):

| ion formed | atom | proton affinity (eV) |
| --- | --- | --- |
| CC(=[OH+])CCSSCOC(F)(F)F | O | 8.760 |
| CC(=O)CC[SH+]SCOC(F)(F)F | S | 8.427 |
| CC(=O)CCS[SH+]COC(F)(F)F | S | 8.384 |